## Enthalpies of isomers, calculated (isolated molecules, 298.15 K)

### C14H17F3N4O (±0.3 kcal/mol)

| isomer | relative enthalpy (kcal/mol) |
| --- | --- |
| Cc1nc(C(=O)[C@@H]2CC[C@@H](C(F)(F)F)CC[C@H](C#N)C2)n[nH]1 | 0.0 |
| Cc1nc(C(=O)[C@@H]2CC[C@H](C(F)(F)F)CC[C@H](C#N)C2)n[nH]1 | 0.4 |
| Cc1nc(C(=O)[C@@H]2CC[C@H](C(F)(F)F)CC[C@@H](C#N)C2)n[nH]1 | 0.9 |
| Cc1nc(C(=O)[C@@H]2CC[C@@H](C(F)(F)F)CC[C@@H](C#N)C2)n[nH]1 | 2.0 |

### C17H30BrN2O2P (±0.3 kcal/mol)

| isomer | relative enthalpy (kcal/mol) |
| --- | --- |
| CO[C@@]12CCC[C@@]1(/N=C/[C@H]1NC[C@H](Br)C[C@H]1P(C)C)COCC2 | 0.0 |
| CO[C@@]12CCC[C@@]1(/N=C\[C@@H]1NC[C@H](Br)C[C@@H]1P(C)C)COCC2 | 4.0 |
| CO[C@@]12CCC[C@@]1(/N=C\[C@@H]1NC[C@@H](Br)C[C@H]1P(C)C)COCC2 | 4.6 |

### C3H6O3 (±0.3 kcal/mol)

| isomer | relative enthalpy (kcal/mol) |
| --- | --- |
| CC(=O)C(O)O | 0.0 |
| O=CCC(O)O | 4.4 |
| O/C=C(\O)CO | 17.8 |
| O/C=C\COO | 77.2 |

### C12H15ClO2 (±0.7 kcal/mol)

| isomer | relative enthalpy (kcal/mol) |
| --- | --- |
| O=C(O)CC[C@@H](Cl)CCc1ccccc1 | 0.0 |
| CC(C)(C)COC(=O)c1cccc(Cl)c1 | 6.8 |
| CC(=O)O[C@@H](CCCl)Cc1ccccc1 | 7.5 |
| CC(C)(C)c1cccc(C(=O)OCCl)c1 | 10.0 |

### C7H13NO3 (±0.2 kcal/mol)

| isomer | relative enthalpy (kcal/mol) |
| --- | --- |
| COC[C@@H]1NC(=O)[C@H]1COC | 0.0 |
| COC[C@@H]1C(=O)N[C@@H]1COC | 1.9 |

### C15H23N3O4S2 (±0.3 kcal/mol)

| isomer | relative enthalpy (kcal/mol) |
| --- | --- |
| O=S(=O)(N/C=C\c1nnc(CCO)o1)[C@@]12CCCC[C@H]1SCCC2 | 0.0 |
| O=S(=O)(N/C=C\c1nnc(CCO)o1)[C@@]12CCCC[C@@H]1SCCC2 | 1.0 |
| O=S(=O)(N/C=C/c1nnc(CCO)o1)[C@@]12CCCC[C@H]1SCCC2 | 6.9 |
| O=S(=O)(N/C=C/c1nnc(CCO)o1)[C@@]12CCCC[C@@H]1SCCC2 | 10.7 |

### C6H13NO (±0.18 kcal/mol)

| isomer | relative enthalpy (kcal/mol) |
| --- | --- |
| CC/C=N/CCOC | 0.0 |
| CC/C=N\CCOC | 3.3 |

### C6H9F3O2 (±0.2 kcal/mol)

| isomer | relative enthalpy (kcal/mol) |
| --- | --- |
| CO[C@@H]1C[C@@H](C(F)(F)F)CO1 | 0.0 |
| CO[C@@H]1C[C@H](C(F)(F)F)CO1 | 0.9 |